Relaxed molecules: calculated positions (Å); atoms in no particular order

atom x y z
H1 -1.376 0.422 -1.230
C2 -0.625 0.920 -0.620
C3 0.435 -1.918 1.439
H4 -0.140 -2.594 2.060
O5 -1.676 -0.851 0.971
C6 0.915 2.485 -2.121
O7 0.200 -0.064 0.021
H8 -1.144 1.507 0.136
C9 0.234 1.767 -1.437
H10 1.522 3.113 -2.726
H11 1.184 -1.403 2.036
C12 -0.484 -0.916 0.812
H13 0.956 -2.471 0.660

Bonds of each atom but hydrogen, with their lengths:
C2: H1 1.088, O7 1.435, H8 1.089, C9 1.457
C3: H4 1.083, H11 1.087, C12 1.497, H13 1.088
O5: C12 1.204
C6: C9 1.203, H10 1.062
O7: C2 1.435, C12 1.349
C9: C2 1.457, C6 1.203
C12: C3 1.497, O5 1.204, O7 1.349

Double bond: O5=C12
Triple bond: C6#C9

SMILES: C#CCOC(C)=O

Atoms in the order of the SMILES: C6, C9, C2, O7, C12, C3, O5

---

atom x y z
H1 -1.714 -1.441 -4.024
C2 -1.606 -0.133 0.479
O3 0.999 1.153 3.294
C4 2.782 1.259 1.674
C5 -1.258 -1.261 -3.063
H6 -2.671 0.067 0.506
H7 3.150 0.308 1.296
C8 -1.948 -0.752 -1.933
H9 -2.999 -0.504 -1.920
H10 0.808 -1.906 -3.450
O11 0.549 0.794 1.112
C12 0.057 -1.512 -2.789
O13 -1.111 -0.794 1.673
S14 0.465 -1.116 -1.176
H15 3.405 1.599 2.494
C16 1.380 1.077 2.160
C17 -0.776 0.549 1.465
C18 -1.144 -0.614 -0.832
H19 2.803 1.972 0.854
H20 -1.172 1.256 2.181

Bonds of each atom but hydrogen, with their lengths:
C2: H6 1.084, O13 1.452, C17 1.458, C18 1.471
O3: C16 1.199
C4: H7 1.088, H15 1.084, C16 1.495, H19 1.087
C5: H1 1.079, C8 1.418, C12 1.366
C8: C5 1.418, H9 1.080, C18 1.370
O11: C16 1.367, C17 1.393
C12: C5 1.366, H10 1.075, S14 1.710
O13: C2 1.452, C17 1.400
S14: C12 1.710, C18 1.720
C16: O3 1.199, C4 1.495, O11 1.367
C17: C2 1.458, O11 1.393, O13 1.400, H20 1.081
C18: C2 1.471, C8 1.370, S14 1.720

Double bond: O3=C16
Aromatic bonds: C5:C8, C5:C12, C8:C18, C12:S14, S14:C18

SMILES: CC(=O)O[C@@H]1O[C@@H]1c1cccs1

Atoms in the order of the SMILES: C4, C16, O3, O11, C17, O13, C2, C18, C8, C5, C12, S14

---

atom x y z
C1 2.385 1.270 1.883
H2 -0.771 -0.928 -4.067
C3 -1.547 -0.312 -0.907
C4 -2.521 -0.896 0.061
H5 -3.749 -0.676 1.756
H6 -1.487 0.770 -0.756
C7 0.336 -0.989 -2.278
C8 1.563 0.910 -0.350
H9 -0.201 -1.949 -0.491
C10 -3.063 -0.209 1.064
C11 0.842 -0.520 1.446
C12 -1.946 -0.512 -2.365
C13 3.202 2.010 2.802
C14 1.627 0.192 2.341
H15 1.561 1.181 -1.396
H16 2.951 2.458 0.188
C17 -0.123 -0.910 -0.826
H18 1.659 -0.082 3.385
O19 -3.039 -0.400 -2.851
O20 1.448 -1.190 -2.691
H21 -2.837 0.838 1.214
N22 -0.789 -0.824 -3.065
N23 3.859 2.609 3.544
H24 0.253 -1.356 1.799
C25 0.799 -0.168 0.097
C26 2.354 1.628 0.535
H27 -2.765 -1.943 -0.075

Bonds of each atom but hydrogen, with their lengths:
C1: C13 1.435, C14 1.395, C26 1.395
C3: C4 1.492, H6 1.094, C12 1.525, C17 1.547
C4: C3 1.492, C10 1.331, H27 1.084
C7: C17 1.525, O20 1.203, N22 1.383
C8: H15 1.081, C25 1.395, C26 1.387
C10: C4 1.331, H5 1.081, H21 1.082
C11: C14 1.387, H24 1.082, C25 1.395
C12: C3 1.525, O19 1.201, N22 1.388
C13: C1 1.435, N23 1.158
C14: C1 1.395, C11 1.387, H18 1.080
C17: C3 1.547, C7 1.525, H9 1.094, C25 1.501
O19: C12 1.201
O20: C7 1.203
N22: H2 1.008, C7 1.383, C12 1.388
N23: C13 1.158
C25: C8 1.395, C11 1.395, C17 1.501
C26: C1 1.395, C8 1.387, H16 1.080

Double bonds: C4=C10, C7=O20, C12=O19
Triple bond: C13#N23
Aromatic bonds: C1:C14, C1:C26, C8:C25, C8:C26, C11:C14, C11:C25

SMILES: C=C[C@@H]1C(=O)NC(=O)[C@H]1c1ccc(C#N)cc1

Atoms in the order of the SMILES: C10, C4, C3, C12, O19, N22, C7, O20, C17, C25, C8, C26, C1, C13, N23, C14, C11

---

atom x y z
H1 -3.874 0.186 3.366
H2 4.298 -0.896 -0.613
H3 3.392 0.749 -2.053
C4 -1.025 0.236 -0.419
O5 4.074 -0.032 -0.254
O6 2.575 -1.687 -1.833
H7 -2.942 -0.379 -1.160
H8 0.692 0.939 0.672
H9 -4.025 -0.457 1.043
H10 1.946 -2.411 -1.870
H11 -1.116 0.500 -2.561
C12 -2.371 -0.121 -0.277
H13 1.090 -0.015 -3.167
H14 2.638 1.357 -0.573
C15 1.924 -0.561 -1.231
C16 -2.276 0.179 2.116
C17 3.028 0.465 -1.061
C18 -0.331 0.596 0.740
C19 0.825 -0.070 -2.117
H20 -2.451 0.672 4.076
C21 -2.986 -0.162 0.963
H22 -0.380 0.855 2.865
H23 1.544 -0.844 -0.248
N24 -2.873 0.090 3.372
C25 -0.431 0.240 -1.762
C26 -0.941 0.567 1.986

Bonds of each atom but hydrogen, with their lengths:
C4: C12 1.400, C18 1.398, C25 1.469
O5: H2 0.962, C17 1.412
O6: H10 0.960, C15 1.433
C12: C4 1.400, H7 1.083, C21 1.385
C15: O6 1.433, C17 1.517, C19 1.495, H23 1.091
C16: C21 1.396, N24 1.394, C26 1.396
C17: H3 1.094, O5 1.412, H14 1.089, C15 1.517
C18: C4 1.398, H8 1.081, C26 1.388
C19: H13 1.084, C15 1.495, C25 1.342
C21: H9 1.083, C12 1.385, C16 1.396
N24: H1 1.006, C16 1.394, H20 1.006
C25: C4 1.469, H11 1.084, C19 1.342
C26: C16 1.396, C18 1.388, H22 1.082

Double bond: C19=C25
Aromatic bonds: C4:C12, C4:C18, C12:C21, C16:C21, C16:C26, C18:C26

SMILES: Nc1ccc(/C=C\[C@@H](O)CO)cc1

Atoms in the order of the SMILES: N24, C16, C26, C18, C4, C25, C19, C15, O6, C17, O5, C12, C21

---

atom x y z
H1 -0.636 -2.304 -1.142
C2 0.227 0.202 -0.177
O3 1.453 -2.887 0.582
C4 -1.153 2.025 0.440
S5 0.149 -2.396 1.104
H6 -0.696 4.057 -0.005
C7 1.523 0.104 -0.963
H8 -0.737 -0.318 1.669
H9 2.369 0.247 -0.281
O10 -2.124 1.312 0.394
H11 -1.964 -2.062 0.051
H12 1.033 -0.343 1.749
C13 0.171 -0.587 1.126
H14 -2.185 3.808 0.945
N15 1.566 -1.141 -1.720
H16 1.524 0.937 -1.664
H17 -1.288 -3.692 -0.223
H18 -0.580 3.639 1.696
C19 -1.067 -2.629 -0.196
H20 2.274 -1.079 -2.437
C21 -1.162 3.481 0.791
O22 0.098 1.597 0.187
H23 1.812 -1.913 -1.106
H24 -0.609 -0.057 -0.822

Bonds of each atom but hydrogen, with their lengths:
C2: C7 1.519, C13 1.524, O22 1.447, H24 1.087
O3: S5 1.488
C4: O10 1.206, C21 1.498, O22 1.346
S5: O3 1.488, C13 1.809, C19 1.795
C7: C2 1.519, H9 1.096, N15 1.458, H16 1.089
O10: C4 1.206
C13: C2 1.524, S5 1.809, H8 1.092, H12 1.091
N15: C7 1.458, H20 1.010, H23 1.017
C19: H1 1.089, S5 1.795, H11 1.090, H17 1.086
C21: C4 1.498, H6 1.087, H14 1.085, H18 1.088
O22: C2 1.447, C4 1.346

Double bonds: O3=S5, C4=O10

SMILES: CC(=O)O[C@@H](CN)C[S@@](C)=O

Atoms in the order of the SMILES: C21, C4, O10, O22, C2, C7, N15, C13, S5, C19, O3

---

atom x y z
C1 -0.819 1.328 -0.990
H2 -0.361 -2.122 -0.913
H3 0.209 1.710 -2.678
C4 1.235 -2.470 0.546
H5 -0.817 0.443 -2.831
H6 -1.848 1.680 -1.144
N7 -0.166 0.895 -2.206
H8 1.204 -1.576 -1.545
H9 1.146 -1.101 2.356
C10 0.445 -0.483 0.281
C11 -0.818 0.347 0.186
C12 -0.077 2.517 -0.405
C13 -0.934 1.338 1.346
H14 -0.492 0.978 2.270
H15 -1.966 1.640 1.529
O16 0.524 3.357 -1.010
O17 -0.187 2.503 0.938
H18 -0.405 -1.781 1.820
H19 1.328 0.156 0.206
C20 0.579 -1.440 1.490
H21 2.320 -2.374 0.550
C22 0.613 -1.709 -0.644
H23 -1.684 -0.318 0.168
H24 0.971 -3.516 0.678

Bonds of each atom but hydrogen, with their lengths:
C1: H6 1.098, N7 1.447, C11 1.531, C12 1.519
C4: C20 1.543, H21 1.089, C22 1.543, H24 1.087
N7: C1 1.447, H3 1.014, H5 1.009
C10: C11 1.514, H19 1.093, C20 1.548, C22 1.545
C11: C1 1.531, C10 1.514, C13 1.530, H23 1.092
C12: C1 1.519, O16 1.197, O17 1.348
C13: C11 1.530, H14 1.086, H15 1.091, O17 1.443
O16: C12 1.197
O17: C12 1.348, C13 1.443
C20: C4 1.543, H9 1.089, C10 1.548, H18 1.092
C22: H2 1.092, C4 1.543, H8 1.086, C10 1.545

Double bond: C12=O16

SMILES: N[C@@H]1C(=O)OC[C@@H]1C1CCC1

Atoms in the order of the SMILES: N7, C1, C12, O16, O17, C13, C11, C10, C20, C4, C22

---

atom x y z
H1 -1.492 -1.901 -1.476
O2 0.055 1.600 -0.886
H3 1.709 -2.825 1.014
C4 -1.139 -0.952 -1.074
C5 -0.143 -1.221 0.017
C6 -0.383 -1.076 1.320
H7 0.351 -1.295 2.079
C8 -2.224 1.046 -0.359
H9 2.016 1.939 -0.537
H10 -3.183 1.433 -0.049
H11 -1.354 -0.727 1.629
O12 1.011 -1.659 -0.548
H13 1.040 1.674 0.932
H14 2.356 -1.169 0.948
H15 2.868 -2.372 -0.261
O16 -2.302 -0.283 -0.622
H17 -1.381 2.937 -0.170
C18 2.040 -2.026 0.349
H19 0.937 3.223 0.056
H20 -0.647 -0.395 -1.869
C21 -1.202 1.903 -0.441
C22 1.065 2.143 -0.053

Bonds of each atom but hydrogen, with their lengths:
O2: C21 1.367, C22 1.417
C4: H1 1.089, C5 1.502, O16 1.416, H20 1.088
C5: C4 1.502, C6 1.333, O12 1.357
C6: C5 1.333, H7 1.078, H11 1.077
C8: H10 1.080, O16 1.357, C21 1.336
O12: C5 1.357, C18 1.414
O16: C4 1.416, C8 1.357
C18: H3 1.091, O12 1.414, H14 1.092, H15 1.085
C21: O2 1.367, C8 1.336, H17 1.084
C22: O2 1.417, H9 1.086, H13 1.091, H19 1.093

Double bonds: C5=C6, C8=C21

SMILES: C=C(CO/C=C\OC)OC

Atoms in the order of the SMILES: C6, C5, C4, O16, C8, C21, O2, C22, O12, C18

---

atom x y z
H1 -1.407 -0.321 3.028
H2 -0.016 1.316 2.232
H3 0.250 -1.331 -2.605
C4 0.201 0.525 0.301
C5 -0.235 0.483 1.578
N6 -0.896 -0.552 2.197
H7 -1.361 -1.228 1.618
H8 0.743 1.404 -0.014
C9 0.005 -0.528 -0.657
N10 1.679 1.539 -2.917
C11 0.424 -0.500 -1.940
H12 -0.506 -1.430 -0.342
C13 1.117 0.623 -2.480

Bonds of each atom but hydrogen, with their lengths:
C4: C5 1.350, H8 1.080, C9 1.437
C5: H2 1.081, C4 1.350, N6 1.375
N6: H1 1.003, C5 1.375, H7 1.004
C9: C4 1.437, C11 1.350, H12 1.083
N10: C13 1.160
C11: H3 1.078, C9 1.350, C13 1.426
C13: N10 1.160, C11 1.426

Double bonds: C4=C5, C9=C11
Triple bond: N10#C13

SMILES: N#C/C=C\C=C/N

Atoms in the order of the SMILES: N10, C13, C11, C9, C4, C5, N6